Computed proton affinities (gas phase, 298.15 K, from a machine-learned potential, ±2 kJ/mol)

c1cnc2c3c(ccc2c1)CC3

ion formed,atom,proton affinity (kJ/mol)
c1c[nH+]c2c3c(ccc2c1)CC3,N,966

c1cnc2c3c(ccc2c1)CCN3

ion formed,atom,proton affinity (kJ/mol)
c1c[nH+]c2c3c(ccc2c1)CCN3,N,960
c1cnc2c3c(ccc2c1)CC[NH2+]3,N,941

c1cnc2cc(CNc3nnc4ccccc4n3)nnc2c1

ion formed,atom,proton affinity (kJ/mol)
c1ccc2nc(NCc3cc4ncccc4n[nH+]3)nnc2c1,N,981
c1cnc2cc(CNc3nc4ccccc4n[nH+]3)nnc2c1,N,981
c1cnc2cc(CNc3nnc4ccccc4[nH+]3)nnc2c1,N,973
c1ccc2nc(NCc3cc4ncccc4[nH+]n3)nnc2c1,N,939
c1cnc2cc(CNc3n[nH+]c4ccccc4n3)nnc2c1,N,934
c1ccc2nc(NCc3cc4[nH+]cccc4nn3)nnc2c1,N,919
c1cnc2cc(C[NH2+]c3nnc4ccccc4n3)nnc2c1,N,906

c1cnc2cc[nH]c2c1

ion formed,atom,proton affinity (kJ/mol)
c1c[nH+]c2cc[nH]c2c1,N,974

c1cnc2cncc(CSc3ccncn3)c2c1

ion formed,atom,proton affinity (kJ/mol)
c1cnc2c[nH+]cc(CSc3ccncn3)c2c1,N,956
c1c[nH+]c2cncc(CSc3ccncn3)c2c1,N,930
c1cnc2cncc(CSc3cc[nH+]cn3)c2c1,N,924
c1cnc2cncc(CSc3ccnc[nH+]3)c2c1,N,910
c1cnc2cncc(C[SH+]c3ccncn3)c2c1,S,802

c1cnc2cnoc2c1

ion formed,atom,proton affinity (kJ/mol)
c1c[nH+]c2cnoc2c1,N,888
c1cnc2c[nH+]oc2c1,N,844

c1cnc2cnsc2c1

ion formed,atom,proton affinity (kJ/mol)
c1c[nH+]c2cnsc2c1,N,905
c1cnc2c[nH+]sc2c1,N,878

c1cnc2cocc2n1

ion formed,atom,proton affinity (kJ/mol)
c1c[nH+]c2cocc2n1,N,881